# Bond lengths and angles (computed, isolated molecules, atoms numbered as in the SMILES, hydrogens last)

## c1cc2c[nH]cc2cc1OC[C@H]1CC[C@@H]2SCCC[C@H]2C1

bond,length (Å)
C1:C2,1.361
C2:C3,1.422
C3:C4,1.387
C4:N5,1.362
N5:C6,1.369
C6:C7,1.386
C7:C8,1.426
C8:C9,1.367
C9-O10,1.364
O10-C11,1.415
C11-C12,1.513
C12-C13,1.526
C13-C14,1.524
C14-C15,1.524
C15-S16,1.812
S16-C17,1.806
C17-C18,1.520
C18-C19,1.524
C19-C20,1.526
C20-C21,1.528
C9:C1,1.433
C21-C12,1.525
C7:C3,1.436
C20-C15,1.528

angle,value (degrees)
C2-C1-C9,121.4
C1-C2-C3,118.8
C2-C3-C4,133.0
C2-C3-C7,119.6
C4-C3-C7,107.4
C3-C4-N5,106.9
C4-N5-C6,111.6
N5-C6-C7,107.0
C6-C7-C8,132.3
C6-C7-C3,107.1
C8-C7-C3,120.6
C7-C8-C9,117.7
C8-C9-O10,125.0
C8-C9-C1,121.8

## c1cc2cc(C[C@H]3C[C@H]4COC[C@H]4S3)ccc2cn1

bond,length (Å)
C1:C2,1.369
C2:C3,1.414
C3:C4,1.416
C4:C5,1.374
C5-C6,1.504
C6-C7,1.528
C7-C8,1.519
C8-C9,1.526
C9-C10,1.525
C10-O11,1.417
O11-C12,1.419
C12-C13,1.539
C13-S14,1.819
C5:C15,1.420
C15:C16,1.370
C16:C17,1.415
C17:C18,1.417
C18:N19,1.313
N19:C1,1.361
C17:C3,1.412
S14-C7,1.820
C13-C9,1.551

angle,value (degrees)
C2-C1-N19,124.0
C1-C2-C3,119.4
C2-C3-C4,123.5
C2-C3-C17,117.3
C4-C3-C17,119.2
C3-C4-C5,121.0
C4-C5-C6,121.2
C4-C5-C15,119.3
C6-C5-C15,119.5
C5-C6-C7,111.1
C6-C7-C8,114.3
C6-C7-S14,110.3
C8-C7-S14,103.9
C7-C8-C9,107.9

## c1cc2cc(C[C@H]3C[C@@H]4COC[C@H]4S3)ccc2cn1

bond,length (Å)
C1:C2,1.370
C2:C3,1.414
C3:C4,1.416
C4:C5,1.374
C5-C6,1.504
C6-C7,1.533
C7-C8,1.545
C8-C9,1.512
C9-C10,1.512
C10-O11,1.441
O11-C12,1.441
C12-C13,1.511
C13-S14,1.801
C5:C15,1.420
C15:C16,1.369
C16:C17,1.415
C17:C18,1.417
C18:N19,1.312
N19:C1,1.361
C17:C3,1.412
S14-C7,1.856
C13-C9,1.516

angle,value (degrees)
C2-C1-N19,124.0
C1-C2-C3,119.3
C2-C3-C4,123.6
C2-C3-C17,117.3
C4-C3-C17,119.1
C3-C4-C5,121.1
C4-C5-C6,121.2
C4-C5-C15,119.2
C6-C5-C15,119.6
C5-C6-C7,112.4
C6-C7-C8,113.3
C6-C7-S14,109.2
C8-C7-S14,107.1
C7-C8-C9,104.8

## c1cc2cc(CCCc3ccc4ncnnc4c3)ccc2nn1

bond,length (Å)
C1:C2,1.370
C2:C3,1.403
C3:C4,1.417
C4:C5,1.371
C5-C6,1.504
C6-C7,1.532
C7-C8,1.533
C8-C9,1.504
C9:C10,1.426
C10:C11,1.368
C11:C12,1.416
C12:N13,1.353
N13:C14,1.312
C14:N15,1.363
N15:N16,1.301
N16:C17,1.361
C17:C18,1.415
C5:C19,1.425
C19:C20,1.367
C20:C21,1.418
C21:N22,1.363
N22:N23,1.302
N23:C1,1.360
C21:C3,1.411
C18:C9,1.370
C17:C12,1.410

angle,value (degrees)
C2-C1-N23,123.9
C1-C2-C3,117.5
C2-C3-C4,124.6
C2-C3-C21,116.0
C4-C3-C21,119.4
C3-C4-C5,120.8
C4-C5-C6,121.3
C4-C5-C19,119.1
C6-C5-C19,119.6
C5-C6-C7,113.1
C6-C7-C8,113.7
C7-C8-C9,112.8
C8-C9-C10,119.7
C8-C9-C18,121.3